**Computed bonds broken and formed (isolated molecules, 298.15 K, bond dissociation enthalpies in kJ/mol, ±2 kJ/mol)**

O=P(O)(O)COC(F)(F)F + water, O -> phosphoric acid, O=P(O)(O)O + COC(F)(F)F; broken P-C in O=P(O)(O)COC(F)(F)F 358.8, O-H in water, O 496.4; formed P-O in phosphoric acid, O=P(O)(O)O 516.0, C-H in COC(F)(F)F 421.7; ΔH 855.2 - 937.7 = -82.5 kJ/mol